Bond lengths and angles of CN[C@@H](COc1cnno1)C(=O)Oc1nnc(Br)[nH]1, calculated (gas phase, atoms numbered as in the SMILES, hydrogens last)

| bond | length (Å) |
| --- | --- |
| C1-N2 | 1.458 |
| N2-C3 | 1.436 |
| C3-C4 | 1.517 |
| C4-O5 | 1.433 |
| O5-C6 | 1.324 |
| C6:C7 | 1.363 |
| C7:N8 | 1.372 |
| N8:N9 | 1.247 |
| N9:O10 | 1.471 |
| C3-C11 | 1.526 |
| C11=O12 | 1.198 |
| C11-O13 | 1.361 |
| O13-C14 | 1.358 |
| C14:N15 | 1.296 |
| N15:N16 | 1.392 |
| N16:C17 | 1.298 |
| C17-Br18 | 1.851 |
| C17:N19 | 1.364 |
| O10:C6 | 1.316 |
| N19:C14 | 1.357 |

| angle | value (degrees) |
| --- | --- |
| C1-N2-C3 | 113.7 |
| N2-C3-C4 | 110.8 |
| N2-C3-C11 | 113.7 |
| C4-C3-C11 | 108.8 |
| C3-C4-O5 | 106.3 |
| C4-O5-C6 | 114.3 |
| O5-C6-C7 | 133.9 |
| O5-C6-O10 | 115.7 |
| C7-C6-O10 | 110.4 |
| C6-C7-N8 | 105.6 |
| C7-N8-N9 | 111.9 |
| N8-N9-O10 | 107.4 |
| N9-O10-C6 | 104.7 |
| C3-C11-O12 | 125.7 |